## Isomers of C19H24O2, calculated (isolated molecules, 298.15 K, ±0.3 kcal/mol)

isomer	relative enthalpy (kcal/mol)
CC(=O)c1ccccc1C(=O)[C@@H]1CC[C@@H]2CCCCC[C@H]21	0.0
CC(=O)c1ccccc1C(=O)[C@@H]1CC[C@H]2CCCCC[C@H]21	0.5
CC(=O)c1ccccc1C(=O)[C@@H]1CC[C@@H]2CCCCC[C@@H]21	2.1
CC(=O)c1ccccc1C(=O)[C@@H]1CC[C@H]2CCCCC[C@@H]21	2.6